**Effects of one substituent, computed (isolated molecules, 298.15 K, from a machine-learned potential, ±0.03 eV)**

Bond dissociation enthalpy

| substituent | molecule | product | bond dissociation enthalpy (eV) |
| --- | --- | --- | --- |
| ethynyl | C#CCCOC | C#C[CH2] + [CH2]OC | 3.287 |
| cyano | COCCC#N | [CH2]OC + [CH2]C#N | 3.472 |
| dimethylphosphino | COCCP(C)C | [CH2]OC + [CH2]P(C)C | 3.537 |
| methoxycarbonyl | COCCC(=O)OC | [CH2]OC + [CH2]C(=O)OC | 3.604 |
| phenoxy | COCCOc1ccccc1 | [CH2]OC + [CH2]Oc1ccccc1 | 3.646 |
| carbamoyl | COCCC(N)=O | [CH2]OC + [CH2]C(N)=O | 3.686 |
| fluoro | COCCF | [CH2]OC + [CH2]F | 3.807 |
| propargyl | C#CCCCOC | C#CC[CH2] + [CH2]OC | 3.821 |

| substituent | molecule | product | bond dissociation enthalpy (eV) |
| --- | --- | --- | --- |
| dimethylamino | CN(C)c1ccc2c(N(C)C)c[nH]c2c1 | CN(C)c1ccc2c(N(C)C)[c][nH]c2c1 + [H] | 4.705 |
| hydroxy | CN(C)c1ccc2c(O)c[nH]c2c1 | CN(C)c1ccc2c(O)[c][nH]c2c1 + [H] | 4.743 |
| mercapto | CN(C)c1ccc2c(S)c[nH]c2c1 | CN(C)c1ccc2c(S)[c][nH]c2c1 + [H] | 5.033 |
| carbamoyl | CN(C)c1ccc2c(C(N)=O)c[nH]c2c1 | CN(C)c1ccc2c(C(N)=O)[c][nH]c2c1 + [H] | 5.068 |
| vinyl | C=Cc1c[nH]c2cc(N(C)C)ccc12 | C=Cc1[c][nH]c2cc(N(C)C)ccc12 + [H] | 5.167 |
| acetoxy | CC(=O)Oc1c[nH]c2cc(N(C)C)ccc12 | CC(=O)Oc1[c][nH]c2cc(N(C)C)ccc12 + [H] | 5.173 |
| cyano | CN(C)c1ccc2c(C#N)c[nH]c2c1 | CN(C)c1ccc2c(C#N)[c][nH]c2c1 + [H] | 5.231 |
| nitro | CN(C)c1ccc2c([N+](=O)[O-])c[nH]c2c1 | CN(C)c1ccc2c([N+](=O)[O-])[c][nH]c2c1 + [H] | 5.286 |

Proton affinity

| substituent | molecule | product | proton affinity (eV) |
| --- | --- | --- | --- |
| bromo | O=C(Br)Cc1ccc(Cl)cc1 | [OH+]=C(Br)Cc1ccc(Cl)cc1 | 7.963 |
| carboxy | O=C(O)C(=O)Cc1ccc(Cl)cc1 | O=C(O)C(=[OH+])Cc1ccc(Cl)cc1 | 8.208 |
| hydroxy | O=C(O)Cc1ccc(Cl)cc1 | OC(=[OH+])Cc1ccc(Cl)cc1 | 8.481 |
| methoxycarbonyl | COC(=O)C(=O)Cc1ccc(Cl)cc1 | COC(=O)C(=[OH+])Cc1ccc(Cl)cc1 | 8.489 |
| methylthio | CSC(=O)Cc1ccc(Cl)cc1 | CSC(=[OH+])Cc1ccc(Cl)cc1 | 8.837 |
| dimethylphosphino | CP(C)C(=O)Cc1ccc(Cl)cc1 | CP(C)C(=[OH+])Cc1ccc(Cl)cc1 | 8.866 |
| vinyl | C=CC(=O)Cc1ccc(Cl)cc1 | C=CC(=[OH+])Cc1ccc(Cl)cc1 | 8.876 |
| tert-butyl | CC(C)(C)C(=O)Cc1ccc(Cl)cc1 | CC(C)(C)C(=[OH+])Cc1ccc(Cl)cc1 | 8.936 |